Electron affinities of radicals (calculated, gas phase, 298.15 K, ±0.02 eV)

{"radical": "C[C](C)C(=O)C(=O)Cc1ccccc1", "anion": "C[C-](C)C(=O)C(=O)Cc1ccccc1", "electron_affinity_ev": 2.125}
{"radical": "CC(C)C(=O)C(=O)[CH]c1ccccc1", "anion": "CC(C)C(=O)C(=O)[CH-]c1ccccc1", "electron_affinity_ev": 2.512}
{"radical": "C[C](C)C(=O)C=O", "anion": "C[C-](C)C(=O)C=O", "electron_affinity_ev": 2.037}
{"radical": "C[CH]C(=O)C(=O)N(C)C", "anion": "C[CH-]C(=O)C(=O)N(C)C", "electron_affinity_ev": 2.039}